Conformers, computed (isolated molecules, atoms numbered as in the SMILES, hydrogens last, ±0.1 kcal/mol)

CC(=O)CCC(=O)CCc1ccccc1

conformer: shape, ΔE (kcal/mol)
- 1: C1-C2-C4-C5 -150°; C2-C4-C5-C6 65°; C4-C5-C6-O7 1°; C5-C6-C8-C9 -112°; C6-C8-C9-C10 60°, 0.00
- 2: C1-C2-C4-C5 -168°; C2-C4-C5-C6 64°; C4-C5-C6-O7 23°; C5-C6-C8-C9 -176°; C6-C8-C9-C10 -179°, 0.37
- 3: C1-C2-C4-C5 160°; C2-C4-C5-C6 -78°; C4-C5-C6-O7 -80°; C5-C6-C8-C9 -150°; C6-C8-C9-C10 69°, 0.42
- 4: C1-C2-C4-C5 -178°; C2-C4-C5-C6 -180°; C4-C5-C6-O7 -4°; C5-C6-C8-C9 150°; C6-C8-C9-C10 -70°, 1.45
- 5: C1-C2-C4-C5 -178°; C2-C4-C5-C6 -178°; C4-C5-C6-O7 -2°; C5-C6-C8-C9 138°; C6-C8-C9-C10 -66°, 1.48

CC(=O)CCC(=O)COc1ccccc1

- 1: C1-C2-C4-C5 -177°; C2-C4-C5-C6 64°; C4-C5-C6-O7 27°; C5-C6-C8-O9 -28°; C6-C8-O9-C10 -71°, 0.00
- 2: C1-C2-C4-C5 -166°; C2-C4-C5-C6 64°; C4-C5-C6-O7 15°; C5-C6-C8-O9 -28°; C6-C8-O9-C10 -72°, 0.00
- 3: C1-C2-C4-C5 163°; C2-C4-C5-C6 -65°; C4-C5-C6-O7 -7°; C5-C6-C8-O9 -11°; C6-C8-O9-C10 -81°, 0.11
- 4: C1-C2-C4-C5 164°; C2-C4-C5-C6 -66°; C4-C5-C6-O7 -12°; C5-C6-C8-O9 18°; C6-C8-O9-C10 -175°, 0.90
- 5: C1-C2-C4-C5 169°; C2-C4-C5-C6 -65°; C4-C5-C6-O7 -18°; C5-C6-C8-O9 23°; C6-C8-O9-C10 -175°, 0.92

CC(=O)CCC(=O)C[S@](C)=O

- 1: C1-C2-C4-C5 165°; C2-C4-C5-C6 -67°; C4-C5-C6-O7 -10°; C5-C6-C8-S9 86°; C6-C8-S9-C10 64°, 0.00
- 2: C1-C2-C4-C5 -171°; C2-C4-C5-C6 83°; C4-C5-C6-O7 108°; C5-C6-C8-S9 104°; C6-C8-S9-C10 66°, 0.02
- 3: C1-C2-C4-C5 175°; C2-C4-C5-C6 -64°; C4-C5-C6-O7 -21°; C5-C6-C8-S9 -75°; C6-C8-S9-C10 -68°, 0.59
- 4: C1-C2-C4-C5 -170°; C2-C4-C5-C6 -171°; C4-C5-C6-O7 5°; C5-C6-C8-S9 89°; C6-C8-S9-C10 67°, 1.65
- 5: C1-C2-C4-C5 -180°; C2-C4-C5-C6 62°; C4-C5-C6-O7 41°; C5-C6-C8-S9 -74°; C6-C8-S9-C10 178°, 1.97

CC(=O)CCC(=O)C[Si](C)(C)C

- 1: C1-C2-C4-C5 156°; C2-C4-C5-C6 -62°; C4-C5-C6-O7 -12°; C5-C6-C8-Si9 -92°; C6-C8-Si9-C10 -171°, 0.00
- 2: C1-C2-C4-C5 -145°; C2-C4-C5-C6 67°; C4-C5-C6-O7 -4°; C5-C6-C8-Si9 -101°; C6-C8-Si9-C10 171°, 1.72
- 3: C1-C2-C4-C5 176°; C2-C4-C5-C6 176°; C4-C5-C6-O7 -9°; C5-C6-C8-Si9 -100°; C6-C8-Si9-C10 -68°, 2.78
- 4: C1-C2-C4-C5 -178°; C2-C4-C5-C6 179°; C4-C5-C6-O7 -7°; C5-C6-C8-Si9 -99°; C6-C8-Si9-C10 -67°, 2.78

CC(=O)CCC(=O)Cc1ccc(Cl)cc1

- 1: C1-C2-C4-C5 -174°; C2-C4-C5-C6 64°; C4-C5-C6-O7 31°; C5-C6-C8-C9 -54°; C6-C8-C9-C10 -71°, 0.00
- 2: C1-C2-C4-C5 161°; C2-C4-C5-C6 -64°; C4-C5-C6-O7 -9°; C5-C6-C8-C9 -59°; C6-C8-C9-C10 -50°, 0.12
- 3: C1-C2-C4-C5 -155°; C2-C4-C5-C6 66°; C4-C5-C6-O7 5°; C5-C6-C8-C9 -67°; C6-C8-C9-C10 116°, 0.25
- 4: C1-C2-C4-C5 172°; C2-C4-C5-C6 -64°; C4-C5-C6-O7 -28°; C5-C6-C8-C9 174°; C6-C8-C9-C10 -101°, 0.47

CC(=O)CCC(=O)Cc1ccc(F)cc1

- 1: C1-C2-C4-C5 -174°; C2-C4-C5-C6 64°; C4-C5-C6-O7 32°; C5-C6-C8-C9 -49°; C6-C8-C9-C10 107°, 0.00
- 2: C1-C2-C4-C5 -168°; C2-C4-C5-C6 64°; C4-C5-C6-O7 23°; C5-C6-C8-C9 -57°; C6-C8-C9-C10 109°, 0.05
- 3: C1-C2-C4-C5 -158°; C2-C4-C5-C6 64°; C4-C5-C6-O7 9°; C5-C6-C8-C9 64°; C6-C8-C9-C10 53°, 0.10
- 4: C1-C2-C4-C5 178°; C2-C4-C5-C6 -64°; C4-C5-C6-O7 -33°; C5-C6-C8-C9 174°; C6-C8-C9-C10 -107°, 0.43
- 5: C1-C2-C4-C5 -179°; C2-C4-C5-C6 177°; C4-C5-C6-O7 -9°; C5-C6-C8-C9 -80°; C6-C8-C9-C10 -68°, 1.30